Isomers, computed (gas phase, 298.15 K)

C7H10F2N3OPS (±0.011 eV)

isomer                            relative enthalpy (eV)
C[P@@](C/C=N/O)c1nc(C(C)(F)F)ns1  0.040
C[P@@](C/C=N\O)c1nc(C(C)(F)F)ns1  0.000

C10H10OS (±0.01 eV)

isomer                relative enthalpy (eV)
O=Cc1cccc(/C=C\CS)c1  0.095
O=Cc1cccc(/C=C/CS)c1  0.000

C11H14O2 (±0.02 eV)

isomer                            relative enthalpy (eV)
C#CC[C@@H](C=C)C[C@H](C=C)C(=O)O  3.117
COc1cccc(OCC2CC2)c1               2.468
COCC/C=C\Oc1ccccc1                2.293
OC[C@@H]1CC[C@@H]1Oc1ccccc1       1.934
C=C(C)/C=C/C=C/C=C/CC(=O)O        1.822
Cc1ccc(C/C(O)=C/CO)cc1            1.185
CC(=O)Cc1ccc(CCO)cc1              0.806
CCCc1cccc(CC(=O)O)c1              0.000

C9H16S (±0.009 eV)

isomer                       relative enthalpy (eV)
CS/C=C\[C@@H]1C[C@@H]1C(C)C  0.035
CS/C=C/[C@@H]1C[C@@H]1C(C)C  0.033
CS/C=C/[C@@H]1C[C@H]1C(C)C   0.021
CS/C=C\[C@@H]1C[C@H]1C(C)C   0.000

C10H10O (±0.02 eV)

isomer                          relative enthalpy (eV)
C#CC[C@@H]1CC[C@@H](C#C)C1=O    2.856
C#C[C@@H]1CC[C@@H](C#CC)C1=O    2.790
C#CC(=O)/C(=C/C=C)C(=C)C        2.776
C#C[C@@H]1CCC(=O)[C@@H](C#C)C1  2.766
C#C/C(=C\C=C)C(=O)CC=C          2.680
C=C/C=C(\C=C)C(=O)C#CC          2.642
C#C/C(=C\C=C)C(=O)C(=C)C        2.601
C#C[C@@H](OC)c1ccccc1           1.781
C#C[C@@H](CO)c1ccccc1           1.234
C#CC[C@@H](O)c1ccccc1           1.136
O=C1CC[C@@H]1c1ccccc1           0.126
C=CCC(=O)c1ccccc1               0.000

C10H10F3NO3S (±0.012 eV)

isomer                                       relative enthalpy (eV)
C[C@@H]1c2ccccc2[C@]1(OC(F)(F)F)S(N)(=O)=O   0.095
C[C@@H]1c2ccccc2[C@@]1(OC(F)(F)F)S(N)(=O)=O  0.000

C8H10ClFO2 (±0.01 eV)

isomer                                   relative enthalpy (eV)
CC(=O)[C@@]1(Cl)C[C@@H](C=O)[C@@H](F)C1  0.051
CC(=O)[C@]1(Cl)C[C@@H](C=O)[C@@H](F)C1   0.050
CC(=O)[C@@]1(Cl)C[C@@H](F)[C@H](C=O)C1   0.027
CC(=O)[C@@]1(Cl)C[C@H](F)[C@@H](C=O)C1   0.000

C14H15ClO (±0.011 eV)

isomer                              relative enthalpy (eV)
C=CO[C@@H](/C=C\c1ccc(Cl)cc1)C1CC1  0.064
C=CO[C@@H](/C=C/c1ccc(Cl)cc1)C1CC1  0.000